Computed enthalpies of isomers (gas phase, 298.15 K)

**C10H7BrF3N (±0.2 kcal/mol)**

isomer,relative enthalpy (kcal/mol)
FC(F)(F)c1ccc(/N=C\C=C/Br)cc1,2.7
FC(F)(F)c1ccc(/N=C\C=C\Br)cc1,2.3
FC(F)(F)c1ccc(/N=C/C=C\Br)cc1,1.4
FC(F)(F)c1ccc(/N=C/C=C/Br)cc1,0.0

**C18H34N2 (±0.9 kcal/mol)**

isomer,relative enthalpy (kcal/mol)
C[C@H](C1CCCCCC1)[C@]12CCCCCC[C@@H]1CNN2,16.9
C1CCNC[C@H](CCC[C@]23CCC[C@H]2CNCC3)CC1,0.0